Bonds broken and formed, computed (isolated molecules, 298.15 K, bond dissociation enthalpies in kcal/mol, ±0.5 kcal/mol)

CC(=O)OCSCC(C)C + N → CC(N)=O + CC(C)CSCO: ΔH 1.1 kcal/mol
  broken: C-O in CC(=O)OCSCC(C)C 96.0, N-H in N 107.2
  formed: C-N in CC(N)=O 98.0, O-H in CC(C)CSCO 104.1

CC(=O)OCSCF + ClCl → Cl + CC(=O)OC(Cl)SCF: ΔH -26.0 kcal/mol
  broken: H-C in CC(=O)OCSCF 96.4, Cl-Cl in ClCl 57.8
  formed: H-Cl in Cl 103.0, C-Cl in CC(=O)OC(Cl)SCF 77.2

CC(=O)OCSCN + N → CC(N)=O + NCSCO: ΔH 1.7 kcal/mol
  broken: C-O in CC(=O)OCSCN 96.7, N-H in N 107.2
  formed: C-N in CC(N)=O 98.0, O-H in NCSCO 104.2

CC(=O)OCSC[N+](=O)[O-] + S → O=[N+]([O-])CSCS + CC(=O)O: ΔH -4.6 kcal/mol
  broken: C-O in CC(=O)OCSC[N+](=O)[O-] 83.3, S-H in S 90.9
  formed: C-S in O=[N+]([O-])CSCS 69.5, O-H in CC(=O)O 109.3